A relaxed molecule: calculated positions (Å); atoms in no particular order

C1: at (-0.576, -1.395, 0.654)
S2: at (1.722, 0.221, 0.649)
H3: at (-1.260, -0.017, 2.254)
H4: at (-0.987, 0.202, -1.709)
C5: at (-1.631, -0.779, 1.546)
H6: at (0.810, 2.030, -2.317)
H7: at (0.063, -2.025, 1.277)
O8: at (-2.800, -1.069, 1.501)
H9: at (2.785, 2.035, -0.584)
C10: at (1.917, 1.399, -0.577)
C11: at (0.235, -0.329, -0.016)
C12: at (-0.088, 0.384, -1.138)
H13: at (-1.072, -2.029, -0.078)
C14: at (0.880, 1.373, -1.464)

SMILES: O=CCc1cccs1